Calculated electron affinities of radicals (gas phase, 298.15 K, machine-learned potential, ±0.5 kcal/mol)

radical: anion | electron affinity (kcal/mol)
- O=CCC(=O)[C]1CC1: O=CCC(=O)[C-]1CC1 | 49.4
- O=CCC(=O)[CH]Cl: O=CCC(=O)[CH-]Cl | 55.4
- O=CC(=O)CC(=O)[C](F)F: O=CC(=O)CC(=O)[C-](F)F | 57.3
- O=C[CH]C(=O)C1CC1: O=C[CH-]C(=O)C1CC1 | 66.4
- O=C[CH]C(=O)CCl: O=C[CH-]C(=O)CCl | 74.3
- O=C([S])CC(=O)c1ccccc1: O=C([S-])CC(=O)c1ccccc1 | 75.6
- O=C([S])CC(=O)C1CO1: O=C([S-])CC(=O)C1CO1 | 76.3
- O=C(S)[CH]C(=O)c1ccccc1: O=C(S)[CH-]C(=O)c1ccccc1 | 78.3
- O=C(S)[CH]C(=O)C1CO1: O=C(S)[CH-]C(=O)C1CO1 | 80.8
- O=C[CH]C(=O)c1ccc([N+](=O)[O-])cc1: O=C[CH-]C(=O)c1ccc([N+](=O)[O-])cc1 | 82.9
- O=CC(=O)[CH]C(=O)c1ccc(C(F)(F)F)cc1: O=CC(=O)[CH-]C(=O)c1ccc(C(F)(F)F)cc1 | 84.2
- O=C(O)[CH]C(=O)c1ccncc1: O=C(O)[CH-]C(=O)c1ccncc1 | 84.7
- O=CC(=O)[CH]C(=O)C(F)F: O=CC(=O)[CH-]C(=O)C(F)F | 85.5
- [O]C(=O)CC(=O)c1ccncc1: O=C([O-])CC(=O)c1ccncc1 | 94.2